## Isomers, calculated (gas phase, 298.15 K, ±0.2 kcal/mol)

### C8H12BrN7O2S

isomer: ΔH relative to the lowest isomer listed (kcal/mol)
COc1nc(S[C@H](Br)c2nc[nH]n2)n(C[C@H](N)O)n1: 0.0
COc1nc(S[C@H](Br)c2nc[nH]n2)n(C[C@@H](N)O)n1: 1.2

### C7H14ClNO

CO/C(CCl)=N\CC(C)C: 3.6
CO/C(CCl)=N/CC(C)C: 0.0

### C9H10ClN

Cl/C=N\CCc1ccccc1: 0.0
Cl/C=N/CCc1ccccc1: 1.8